Enthalpies of isomers, calculated (gas phase, 298.15 K)

C6H7ClN2 (±0.4 kcal/mol):

isomer	ΔH relative to the lowest isomer listed (kcal/mol)
Nc1cccc(N)c1Cl	0.0
CNc1ccncc1Cl	12.9
NNc1ccccc1Cl	29.8
NNc1cccc(Cl)c1	30.0

C5H7NO4 (±0.2 kcal/mol):

isomer	ΔH relative to the lowest isomer listed (kcal/mol)
CC(=O)OC/C=C/[N+](=O)[O-]	0.0
CC(=O)OC/C=C\[N+](=O)[O-]	1.6

C10H19NO (±0.5 kcal/mol):

isomer	ΔH relative to the lowest isomer listed (kcal/mol)
CN(C)[C@H]1CCC[C@@H](C2CC2)O1	44.0
CC(C)N1CCO[C@H](C2CC2)C1	47.0
C=CN1CCO[C@H](C(C)(C)C)C1	34.4
CC(=O)[C@H]1CCN(C(C)(C)C)C1	18.3
CC(=O)N1CC[C@H](C(C)(C)C)C1	0.0